Computed reaction enthalpies from bond strengths (isolated molecules, 298.15 K, bond dissociation enthalpies in kcal/mol, from a machine-learned potential, ±0.6 kcal/mol):

C[Si](C)(C)CCC(O)Br + chloromethane (CCl) -> bromomethane (CBr) + C[Si](C)(C)CCC(O)Cl
Broken: Br-C in C[Si](C)(C)CCC(O)Br 70.9, C-Cl in chloromethane (CCl) 83.6
Formed: Br-C in bromomethane (CBr) 70.2, C-Cl in C[Si](C)(C)CCC(O)Cl 85.4
ΔH = 154.5 - 155.6 = -1.1 kcal/mol

Cc1ccc(C(Br)CCCN)cc1 + hydrogen sulfide (S) -> NS + CCCC(Br)c1ccc(C)cc1
Broken: N-C in Cc1ccc(C(Br)CCCN)cc1 86.0, S-H in hydrogen sulfide (S) 90.9
Formed: N-S in NS 66.6, C-H in CCCC(Br)c1ccc(C)cc1 101.6
ΔH = 176.9 - 168.2 = 8.7 kcal/mol